Conformers, calculated (isolated molecules, atoms numbered as in the SMILES, hydrogens last, machine-learned potential, ±0.1 kcal/mol)

C=C/C=C(\C(=O)O)C1CC1

conformer: shape, ΔE (kcal/mol)
1: C1-C2-C3-C4 179°; C3-C4-C5-O6 14°; C4-C5-O7-H15 180°; C3-C4-C8-C9 -100°, 0.00
2: C1-C2-C3-C4 179°; C3-C4-C5-O6 -168°; C4-C5-O7-H15 -180°; C3-C4-C8-C9 -25°, 0.83
3: C1-C2-C3-C4 -179°; C3-C4-C5-O6 18°; C4-C5-O7-H15 3°; C3-C4-C8-C9 29°, 2.76
4: C1-C2-C3-C4 -176°; C3-C4-C5-O6 -132°; C4-C5-O7-H15 3°; C3-C4-C8-C9 -96°, 5.08

CP(C)[C@H](CCCO)C(=O)O

1: C1-P2-C4-C5 166°; P2-C4-C5-C6 160°; C4-C5-C6-C7 95°; C5-C6-C7-O8 -68°; C6-C7-O8-H25 79°; hydrogen bond O8-H···O10 2.03 Å, 0.00
2: C1-P2-C4-C5 165°; P2-C4-C5-C6 156°; C4-C5-C6-C7 64°; C5-C6-C7-O8 175°; C6-C7-O8-H25 179°, 0.42
3: C1-P2-C4-C5 -179°; P2-C4-C5-C6 170°; C4-C5-C6-C7 179°; C5-C6-C7-O8 177°; C6-C7-O8-H25 62°, 0.86
4: C1-P2-C4-C5 -81°; P2-C4-C5-C6 -179°; C4-C5-C6-C7 -55°; C5-C6-C7-O8 -54°; C6-C7-O8-H25 -179°, 0.91
5: C1-P2-C4-C5 -171°; P2-C4-C5-C6 74°; C4-C5-C6-C7 -173°; C5-C6-C7-O8 62°; C6-C7-O8-H25 62°, 0.99

O=S(=O)(c1ccccc1)[C@]1(F)CCCCN1

1: O1-S2-C4-C5 -17°; O1-S2-C10-F11 159°; S2 on C10 equatorial; F11 on C10 axial, 0.00
2: O1-S2-C4-C5 154°; O1-S2-C10-F11 66°; S2 on C10 equatorial; F11 on C10 axial, 3.31
3: O1-S2-C4-C5 32°; O1-S2-C10-F11 -64°, 4.28
4: O1-S2-C4-C5 -163°; O1-S2-C10-F11 57°, 4.97
5: O1-S2-C4-C5 22°; O1-S2-C10-F11 -169°; S2 on C10 axial; F11 on C10 equatorial, 5.07

CN1CC[C@H]2OC[C@H](CO)[C@H]2C1

1: C7-C8-C9-O10 -179°; C8-C9-O10-H26 -64°; C1 on N2 equatorial; O6 on C5 equatorial; C8 on C11 axial, 0.00
2: C7-C8-C9-O10 65°; C8-C9-O10-H26 -179°; C1 on N2 equatorial; O6 on C5 equatorial; C8 on C11 axial, 0.00
3: C7-C8-C9-O10 -178°; C8-C9-O10-H26 71°; C1 on N2 equatorial; O6 on C5 equatorial; C8 on C11 axial, 0.67
4: C7-C8-C9-O10 62°; C8-C9-O10-H26 -177°; C1 on N2 axial; O6 on C5 axial; C8 on C11 equatorial, 2.08
5: C7-C8-C9-O10 -179°; C8-C9-O10-H26 -65°; C1 on N2 axial; O6 on C5 axial; C8 on C11 equatorial, 2.10

COc1[nH]cnc1Oc1ccccc1

1: C1-O2-C3-N4 -168°; N6-C7-O8-C9 81°; C7-O8-C9-C10 175°, 0.00
2: C1-O2-C3-N4 -175°; N6-C7-O8-C9 82°; C7-O8-C9-C10 178°, 0.00
3: C1-O2-C3-N4 -165°; N6-C7-O8-C9 78°; C7-O8-C9-C10 3°, 0.02